**Computed enthalpies of isomers (gas phase, 298.15 K)**

C18H18 (±1.2 kJ/mol):

isomer: relative enthalpy (kJ/mol)
- C=CC/C=C/c1cccc(Cc2ccccc2)c1: 0
- C=CC/C=C\c1cccc(Cc2ccccc2)c1: 3

C12H17ClN4O3 (±4 kJ/mol):

- CC(C)C(C)(C)[C@@H](Cl)Oc1ncc(C(=O)C(N)=O)nn1: 0
- CC(C)(C)/C(=N/OCN)c1cc(N)c(Cl)c(OC=O)n1: 42
- CC(=O)Cc1cnc(N(O)[C@@](C)(/C=N/O)CN)c(Cl)c1: 243

C10H18FNO5 (±1.1 kJ/mol):

- COC(=O)[C@@H]1NCC[C@](O)(OC(C)C)[C@@]1(O)F: 0
- COC(=O)[C@@H]1NCC[C@@](O)(OC(C)C)[C@@]1(O)F: 7
- COC(=O)[C@@H]1NCC[C@@](O)(OC(C)C)[C@]1(O)F: 8
- COC(=O)[C@@H]1NCC[C@](O)(OC(C)C)[C@]1(O)F: 10

C13H16O (±3 kJ/mol):

- C=CC[C@@H](CC(C)=O)c1ccccc1: 0
- C=C[C@@H](CC=O)Cc1ccc(C)cc1: 20
- CCc1ccc(C2CC2)c(C(C)=O)c1: 20
- CO[C@@H]1C=CCC[C@H]1c1ccccc1: 31
- CO/C(=C/Cc1ccccc1)C1CC1: 121

C8H12ClNO2 (±0.9 kJ/mol):

- COC(=O)[C@@]12C[C@@H](Cl)CC[C@@H]1N2: 0
- COC(=O)[C@@]12C[C@H](Cl)CC[C@@H]1N2: 2

C9H12O (±0.8 kJ/mol):

- C#CC/C=C/C(=O)CCC: 0
- C#CC/C=C\C(=O)CCC: 8

C5H14O3SSi (±1.9 kJ/mol):

- C[Si](C)(C)COS(C)(=O)=O: 0
- COC(C[SiH3])(OC)[S@@](C)=O: 249

C4H9BO3 (±0.8 kJ/mol):

- C/C=C/[C@@H](O)B(O)O: 0
- C/C=C\[C@@H](O)B(O)O: 5